**Deprotonation enthalpies, computed (gas phase, 298.15 K, ±0.5 kcal/mol)**

CS(=O)CC(=O)C=C(O)B(O)O:

ion formed: atom | deprotonation enthalpy (kcal/mol)
- CS(=O)CC(=O)C=C([O-])B(O)O: O | 320.2
- CS(=O)[CH-]C(=O)C=C(O)B(O)O: C | 334.0

CCC(=O)c1cccc(Br)c1:

- C[CH-]C(=O)c1cccc(Br)c1: C | 356.5

CC(=O)OC1CC(=O)N(C(F)(F)F)C1:

- CC(=O)OC1[CH-]C(=O)N(C(F)(F)F)C1: C | 348.0
- [CH2-]C(=O)OC1CC(=O)N(C(F)(F)F)C1: C | 358.3